# Bond dissociation enthalpy by substituent (computed, isolated molecules, 298.15 K, machine-learned potential, ±2 kJ/mol)

substituent: molecule | product | bond dissociation enthalpy (kJ/mol)
amino: CC(=O)OCC(O)CN | CC(=O)O[CH]C(O)CN + [H] | 412
acetoxy: CC(=O)OCC(O)COC(C)=O | CC(=O)O[CH]C(O)COC(C)=O + [H] | 414
dimethylamino: CC(=O)OCC(O)CN(C)C | CC(=O)O[CH]C(O)CN(C)C + [H] | 415
formyl: CC(=O)OCC(O)CC=O | CC(=O)O[CH]C(O)CC=O + [H] | 416
cyclopropyl: CC(=O)OCC(O)CC1CC1 | CC(=O)O[CH]C(O)CC1CC1 + [H] | 416
carboxy: CC(=O)OCC(O)CC(=O)O | CC(=O)O[CH]C(O)CC(=O)O + [H] | 416
ethyl: CCCC(O)COC(C)=O | CCCC(O)[CH]OC(C)=O + [H] | 418
acetyl: CC(=O)CC(O)COC(C)=O | CC(=O)CC(O)[CH]OC(C)=O + [H] | 421
methoxycarbonyl: COC(=O)CC(O)COC(C)=O | COC(=O)CC(O)[CH]OC(C)=O + [H] | 422
aminomethyl: CC(=O)OCC(O)CCN | CC(=O)O[CH]C(O)CCN + [H] | 424
carbamoyl: CC(=O)OCC(O)CC(N)=O | CC(=O)O[CH]C(O)CC(N)=O + [H] | 425
hydroxy: CC(=O)OCC(O)CO | CC(=O)O[CH]C(O)CO + [H] | 426

carbamoyl: CC(=O)c1cccc(NCC(N)=O)c1 | CC(=O)c1c[c]ccc1 + [NH]CC(N)=O | 421
ethyl: CCCNc1cccc(C(C)=O)c1 | CCC[NH] + CC(=O)c1c[c]ccc1 | 422
trifluoromethyl: CC(=O)c1cccc(NCC(F)(F)F)c1 | CC(=O)c1c[c]ccc1 + [NH]CC(F)(F)F | 423
methyl: CCNc1cccc(C(C)=O)c1 | CC[NH] + CC(=O)c1c[c]ccc1 | 424
dimethylamino: CC(=O)c1cccc(NCN(C)C)c1 | CC(=O)c1c[c]ccc1 + CN(C)C[NH] | 425
vinyl: C=CCNc1cccc(C(C)=O)c1 | C=CC[NH] + CC(=O)c1c[c]ccc1 | 425
nitro: CC(=O)c1cccc(NC[N+](=O)[O-])c1 | CC(=O)c1c[c]ccc1 + [NH]C[N+](=O)[O-] | 426
methylsulfonyl: CC(=O)c1cccc(NCS(C)(=O)=O)c1 | CC(=O)c1c[c]ccc1 + CS(=O)(=O)C[NH] | 428
acetyl: CC(=O)CNc1cccc(C(C)=O)c1 | CC(=O)C[NH] + CC(=O)c1c[c]ccc1 | 429
methoxy: COCNc1cccc(C(C)=O)c1 | COC[NH] + CC(=O)c1c[c]ccc1 | 429
bromo: CC(=O)c1cccc(NCBr)c1 | CC(=O)c1c[c]ccc1 + [NH]CBr | 435
acetoxy: CC(=O)OCNc1cccc(C(C)=O)c1 | CC(=O)OC[NH] + CC(=O)c1c[c]ccc1 | 436

cyano: CN(CC#N)C(=O)CC(F)(F)F | C[N]CC#N + O=[C]CC(F)(F)F | 380
H: CN(C)C(=O)CC(F)(F)F | C[N]C + O=[C]CC(F)(F)F | 381
acetoxy: CC(=O)OCN(C)C(=O)CC(F)(F)F | C[N]COC(C)=O + O=[C]CC(F)(F)F | 382
isopropyl: CC(C)CN(C)C(=O)CC(F)(F)F | C[N]CC(C)C + O=[C]CC(F)(F)F | 382
formyl: CN(CC=O)C(=O)CC(F)(F)F | C[N]CC=O + O=[C]CC(F)(F)F | 384
dimethylamino: CN(C)CN(C)C(=O)CC(F)(F)F | C[N]CN(C)C + O=[C]CC(F)(F)F | 385
methylsulfonyl: CN(CS(C)(=O)=O)C(=O)CC(F)(F)F | C[N]CS(C)(=O)=O + O=[C]CC(F)(F)F | 385
mercapto: CN(CS)C(=O)CC(F)(F)F | C[N]CS + O=[C]CC(F)(F)F | 385
chloro: CN(CCl)C(=O)CC(F)(F)F | C[N]CCl + O=[C]CC(F)(F)F | 386
phenyl: CN(Cc1ccccc1)C(=O)CC(F)(F)F | C[N]Cc1ccccc1 + O=[C]CC(F)(F)F | 387
benzyl: CN(CCc1ccccc1)C(=O)CC(F)(F)F | C[N]CCc1ccccc1 + O=[C]CC(F)(F)F | 391
nitro: CN(C[N+](=O)[O-])C(=O)CC(F)(F)F | C[N]C[N+](=O)[O-] + O=[C]CC(F)(F)F | 393